# Electron affinities of radicals (computed, gas phase, 298.15 K, ±0.02 eV)

| radical | anion | electron affinity (eV) |
| --- | --- | --- |
| O=Cc1cnc([S])cn1 | O=Cc1cnc([S-])cn1 | 3.430 |